Calculated conformers (isolated molecules, atoms numbered as in the SMILES, hydrogens last, from a machine-learned potential, ±0.004 eV)

COCC(=O)SCCC#N:

conformer: shape | energy above the lowest (eV)
1: C1-O2-C3-C4 84°; O2-C3-C4-O5 -166°; C3-C4-S6-C7 179°; C4-S6-C7-C8 76°; S6-C7-C8-C9 60° | 0.000
2: C1-O2-C3-C4 -74°; O2-C3-C4-O5 -3°; C3-C4-S6-C7 178°; C4-S6-C7-C8 78°; S6-C7-C8-C9 63° | 0.078
3: C1-O2-C3-C4 75°; O2-C3-C4-O5 -1°; C3-C4-S6-C7 -179°; C4-S6-C7-C8 77°; S6-C7-C8-C9 63° | 0.080
4: C1-O2-C3-C4 -76°; O2-C3-C4-O5 6°; C3-C4-S6-C7 -177°; C4-S6-C7-C8 -78°; S6-C7-C8-C9 -177° | 0.081

COCC(=O)SCc1cccs1:

1: C1-O2-C3-C4 83°; O2-C3-C4-O5 -165°; C3-C4-S6-C7 -179°; C4-S6-C7-C8 85°; S6-C7-C8-C9 -92° | 0.000
2: C1-O2-C3-C4 84°; O2-C3-C4-O5 -166°; C3-C4-S6-C7 178°; C4-S6-C7-C8 174°; S6-C7-C8-C9 104° | 0.050
3: C1-O2-C3-C4 85°; O2-C3-C4-O5 -166°; C3-C4-S6-C7 177°; C4-S6-C7-C8 -176°; S6-C7-C8-C9 -105° | 0.054
4: C1-O2-C3-C4 -73°; O2-C3-C4-O5 -8°; C3-C4-S6-C7 176°; C4-S6-C7-C8 -180°; S6-C7-C8-C9 101° | 0.117
5: C1-O2-C3-C4 177°; O2-C3-C4-O5 -24°; C3-C4-S6-C7 170°; C4-S6-C7-C8 -81°; S6-C7-C8-C9 95° | 0.132

COCCC(=O)SCC=O:

1: C1-O2-C3-C4 174°; O2-C3-C4-C5 -67°; C3-C4-C5-O6 -48°; C4-C5-S7-C8 178°; C5-S7-C8-C9 85° | 0.000
2: C1-O2-C3-C4 176°; O2-C3-C4-C5 -65°; C3-C4-C5-O6 -52°; C4-C5-S7-C8 -180°; C5-S7-C8-C9 84° | 0.000
3: C1-O2-C3-C4 -180°; O2-C3-C4-C5 179°; C3-C4-C5-O6 9°; C4-C5-S7-C8 -179°; C5-S7-C8-C9 -86° | 0.038
4: C1-O2-C3-C4 180°; O2-C3-C4-C5 177°; C3-C4-C5-O6 -48°; C4-C5-S7-C8 179°; C5-S7-C8-C9 86° | 0.039
5: C1-O2-C3-C4 179°; O2-C3-C4-C5 179°; C3-C4-C5-O6 -62°; C4-C5-S7-C8 -178°; C5-S7-C8-C9 84° | 0.042

COCCC(=O)SCOC:

1: C1-O2-C3-C4 -175°; O2-C3-C4-C5 65°; C3-C4-C5-O6 48°; C4-C5-S7-C8 179°; C5-S7-C8-O9 -100° | 0.000
2: C1-O2-C3-C4 -176°; O2-C3-C4-C5 66°; C3-C4-C5-O6 48°; C4-C5-S7-C8 -179°; C5-S7-C8-O9 101° | 0.019
3: C1-O2-C3-C4 174°; O2-C3-C4-C5 -57°; C3-C4-C5-O6 125°; C4-C5-S7-C8 176°; C5-S7-C8-O9 -99° | 0.026
4: C1-O2-C3-C4 -180°; O2-C3-C4-C5 179°; C3-C4-C5-O6 -15°; C4-C5-S7-C8 177°; C5-S7-C8-O9 101° | 0.040
5: C1-O2-C3-C4 66°; O2-C3-C4-C5 49°; C3-C4-C5-O6 -103°; C4-C5-S7-C8 -170°; C5-S7-C8-O9 98° | 0.044

COCCC(=O)SCP(C)C:

1: C1-O2-C3-C4 175°; O2-C3-C4-C5 -63°; C3-C4-C5-O6 -55°; C4-C5-S7-C8 -176°; C5-S7-C8-P9 101° | 0.000
2: C1-O2-C3-C4 179°; O2-C3-C4-C5 179°; C3-C4-C5-O6 15°; C4-C5-S7-C8 -177°; C5-S7-C8-P9 96° | 0.013
3: C1-O2-C3-C4 176°; O2-C3-C4-C5 -68°; C3-C4-C5-O6 -42°; C4-C5-S7-C8 176°; C5-S7-C8-P9 -103° | 0.032
4: C1-O2-C3-C4 174°; O2-C3-C4-C5 -68°; C3-C4-C5-O6 -47°; C4-C5-S7-C8 178°; C5-S7-C8-P9 -165° | 0.057
5: C1-O2-C3-C4 -174°; O2-C3-C4-C5 67°; C3-C4-C5-O6 47°; C4-C5-S7-C8 -177°; C5-S7-C8-P9 170° | 0.077